# Conformers of CC(=O)OC[C@H](C=O)N(C)C (calculated, isolated molecules, atoms numbered as in the SMILES, hydrogens last, machine-learned potential, ±0.004 eV)

| conformer | shape | relative energy (eV) |
| --- | --- | --- |
| 1 | C1-C2-O4-C5 180°; C2-O4-C5-C6 77°; O4-C5-C6-C7 178°; C5-C6-C7-O8 7°; C5-C6-N9-C10 -82° | 0.000 |
| 2 | C1-C2-O4-C5 -179°; C2-O4-C5-C6 -80°; O4-C5-C6-C7 -77°; C5-C6-C7-O8 -4°; C5-C6-N9-C10 52° | 0.024 |
| 3 | C1-C2-O4-C5 179°; C2-O4-C5-C6 -111°; O4-C5-C6-C7 -161°; C5-C6-C7-O8 18°; C5-C6-N9-C10 -77° | 0.031 |
| 4 | C1-C2-O4-C5 -179°; C2-O4-C5-C6 -176°; O4-C5-C6-C7 -170°; C5-C6-C7-O8 12°; C5-C6-N9-C10 -79° | 0.040 |
| 5 | C1-C2-O4-C5 -178°; C2-O4-C5-C6 178°; O4-C5-C6-C7 -75°; C5-C6-C7-O8 -5°; C5-C6-N9-C10 -76° | 0.043 |